One bond to hydrogen stretched or pressed: computed positions (Å) and forces (eV/Å, ±0.009); atoms in the order of the SMILES, hydrogens last

| molecule | bond | relaxed length (Å) | length (Å) | force on H, away from its neighbour (eV/Å) | energy above the relaxed shape (eV) |
| --- | --- | --- | --- | --- | --- |
| C=CC/C=C/C=C\C=C/C(C)C | C1–H14 | 1.082 | 0.995 | 3.848 | 0.152 |

**C=CC/C=C/C=C\C=C/C(C)C**

atom x y z Fx Fy Fz
C1 -0.852 5.709 -2.751 -3.086 -2.002 -0.228
C2 -1.049 4.640 -1.980 -0.098 -0.010 -0.053
C3 -0.057 4.126 -0.976 0.024 0.021 -0.011
C4 0.435 2.759 -1.341 0.000 -0.024 0.011
C5 0.243 1.658 -0.598 -0.005 0.016 -0.013
C6 0.720 0.348 -0.994 0.011 0.006 0.001
C7 0.570 -0.806 -0.309 0.004 -0.006 -0.024
C8 -0.107 -0.952 0.965 0.008 0.000 0.017
C9 -0.250 -2.100 1.651 -0.004 0.013 -0.003
C10 0.237 -3.464 1.270 -0.012 -0.011 0.011
C11 1.232 -3.975 2.311 0.032 0.001 -0.025
C12 -0.944 -4.425 1.142 0.018 -0.024 0.011
H13 -1.592 6.029 -3.470 -0.061 -0.045 0.004
H14 -0.016 6.245 -2.683 3.231 2.073 0.261
H15 -1.966 4.071 -2.080 -0.002 -0.027 0.016
H16 -0.515 4.087 0.015 0.000 0.002 -0.002
H17 0.783 4.823 -0.924 -0.003 -0.007 0.010
H18 0.963 2.670 -2.286 -0.004 0.004 0.000
H19 -0.291 1.755 0.341 -0.001 -0.005 0.003
H20 1.250 0.309 -1.939 -0.005 0.002 0.003
H21 0.992 -1.699 -0.751 -0.004 0.003 0.003
H22 -0.530 -0.057 1.404 -0.004 0.002 0.004
H23 -0.781 -2.055 2.599 -0.001 -0.002 -0.001
H24 0.744 -3.415 0.306 0.008 -0.002 -0.009
H25 0.762 -4.026 3.294 -0.019 0.001 0.022
H26 2.097 -3.318 2.385 -0.008 -0.002 0.000
H27 1.580 -4.976 2.054 -0.004 -0.002 0.000
H28 -1.650 -4.082 0.387 -0.006 0.001 -0.006
H29 -0.601 -5.423 0.867 -0.009 0.014 0.005
H30 -1.476 -4.503 2.092 0.000 0.007 -0.007